## Computed length of the O=P bond by substituent (isolated molecules)

{"substituent": "nitro", "molecule": "CP(C)(=O)C[N+](=O)[O-]", "length_of_the_o_p_bond_angstrom": 1.472}
{"substituent": "trifluoromethoxy", "molecule": "CP(C)(=O)COC(F)(F)F", "length_of_the_o_p_bond_angstrom": 1.473}
{"substituent": "trifluoromethyl", "molecule": "CP(C)(=O)CC(F)(F)F", "length_of_the_o_p_bond_angstrom": 1.474}
{"substituent": "ethynyl", "molecule": "C#CCP(C)(C)=O", "length_of_the_o_p_bond_angstrom": 1.474}
{"substituent": "chloro", "molecule": "CP(C)(=O)CCl", "length_of_the_o_p_bond_angstrom": 1.475}
{"substituent": "acetoxy", "molecule": "CC(=O)OCP(C)(C)=O", "length_of_the_o_p_bond_angstrom": 1.475}
{"substituent": "formyl", "molecule": "CP(C)(=O)CC=O", "length_of_the_o_p_bond_angstrom": 1.475}
{"substituent": "phenoxy", "molecule": "CP(C)(=O)COc1ccccc1", "length_of_the_o_p_bond_angstrom": 1.475}
{"substituent": "propynyl", "molecule": "CC#CCP(C)(C)=O", "length_of_the_o_p_bond_angstrom": 1.475}
{"substituent": "bromo", "molecule": "CP(C)(=O)CBr", "length_of_the_o_p_bond_angstrom": 1.475}
{"substituent": "2-furyl", "molecule": "CP(C)(=O)Cc1ccco1", "length_of_the_o_p_bond_angstrom": 1.475}
{"substituent": "H", "molecule": "trimethylphosphine oxide (CP(C)(C)=O)", "length_of_the_o_p_bond_angstrom": 1.475}
{"substituent": "methoxy", "molecule": "COCP(C)(C)=O", "length_of_the_o_p_bond_angstrom": 1.475}
{"substituent": "difluoromethyl", "molecule": "CP(C)(=O)CC(F)F", "length_of_the_o_p_bond_angstrom": 1.476}
{"substituent": "4-nitrophenyl", "molecule": "CP(C)(=O)Cc1ccc([N+](=O)[O-])cc1", "length_of_the_o_p_bond_angstrom": 1.476}
{"substituent": "2-thienyl", "molecule": "CP(C)(=O)Cc1cccs1", "length_of_the_o_p_bond_angstrom": 1.476}
{"substituent": "4-methylphenyl", "molecule": "Cc1ccc(CP(C)(C)=O)cc1", "length_of_the_o_p_bond_angstrom": 1.476}
{"substituent": "4-cyanophenyl", "molecule": "CP(C)(=O)Cc1ccc(C#N)cc1", "length_of_the_o_p_bond_angstrom": 1.476}
{"substituent": "phenyl", "molecule": "CP(C)(=O)Cc1ccccc1", "length_of_the_o_p_bond_angstrom": 1.476}
{"substituent": "methylsulfonyl", "molecule": "CP(C)(=O)CS(C)(=O)=O", "length_of_the_o_p_bond_angstrom": 1.477}
{"substituent": "cyanomethyl", "molecule": "CP(C)(=O)CCC#N", "length_of_the_o_p_bond_angstrom": 1.477}
{"substituent": "4-fluorophenyl", "molecule": "CP(C)(=O)Cc1ccc(F)cc1", "length_of_the_o_p_bond_angstrom": 1.477}
{"substituent": "fluoromethyl", "molecule": "CP(C)(=O)CCF", "length_of_the_o_p_bond_angstrom": 1.477}
{"substituent": "acetyl", "molecule": "CC(=O)CP(C)(C)=O", "length_of_the_o_p_bond_angstrom": 1.477}
{"substituent": "allyl", "molecule": "C=CCCP(C)(C)=O", "length_of_the_o_p_bond_angstrom": 1.477}
{"substituent": "chloromethyl", "molecule": "CP(C)(=O)CCCl", "length_of_the_o_p_bond_angstrom": 1.477}
{"substituent": "methyl", "molecule": "CCP(C)(C)=O", "length_of_the_o_p_bond_angstrom": 1.477}
{"substituent": "isopropenyl", "molecule": "C=C(C)CP(C)(C)=O", "length_of_the_o_p_bond_angstrom": 1.477}
{"substituent": "ethyl", "molecule": "CCCP(C)(C)=O", "length_of_the_o_p_bond_angstrom": 1.477}
{"substituent": "cyclobutyl", "molecule": "CP(C)(=O)CC1CCC1", "length_of_the_o_p_bond_angstrom": 1.477}
{"substituent": "silyl", "molecule": "CP(C)(=O)C[SiH3]", "length_of_the_o_p_bond_angstrom": 1.478}
{"substituent": "isopropyl", "molecule": "CC(C)CP(C)(C)=O", "length_of_the_o_p_bond_angstrom": 1.478}
{"substituent": "dimethylphosphino", "molecule": "CP(C)CP(C)(C)=O", "length_of_the_o_p_bond_angstrom": 1.478}
{"substituent": "amino", "molecule": "CP(C)(=O)CN", "length_of_the_o_p_bond_angstrom": 1.478}
{"substituent": "tert-butyl", "molecule": "CC(C)(C)CP(C)(C)=O", "length_of_the_o_p_bond_angstrom": 1.478}
{"substituent": "trimethylsilyl", "molecule": "C[Si](C)(C)CP(C)(C)=O", "length_of_the_o_p_bond_angstrom": 1.480}
{"substituent": "aminomethyl", "molecule": "CP(C)(=O)CCN", "length_of_the_o_p_bond_angstrom": 1.480}
{"substituent": "hydroxymethyl", "molecule": "CP(C)(=O)CCO", "length_of_the_o_p_bond_angstrom": 1.484}
{"substituent": "dihydroxyboryl", "molecule": "CP(C)(=O)CB(O)O", "length_of_the_o_p_bond_angstrom": 1.486}
{"substituent": "carboxy", "molecule": "CP(C)(=O)CC(=O)O", "length_of_the_o_p_bond_angstrom": 1.487}